Acidities (calculated, isolated molecules, 298.15 K, ±0.5 kcal/mol)

CC(=O)OC(C)N(C)C

ion formed: atom, deprotonation enthalpy (kcal/mol)
[CH2-]C(=O)OC(C)N(C)C: C, 369.6

COCNS(=O)(=O)CO

COC[N-]S(=O)(=O)CO: N, 338.0
COCNS(=O)(=O)C[O-]: O, 345.5
COCNS(=O)(=O)[CH-]O: C, 370.0